# Conformers of CC(C)(C)c1cc(C(=O)O)on1 (computed, isolated molecules, atoms numbered as in the SMILES, hydrogens last, machine-learned potential, ±0.1 kcal/mol)

conformer	shape	energy above the lowest (kcal/mol)
1	C1-C2-C5-C6 180°; C6-C7-C8-O9 0°; C7-C8-O10-H23 -180°	0.00
2	C1-C2-C5-C6 -59°; C6-C7-C8-O9 -180°; C7-C8-O10-H23 -180°	0.37
3	C1-C2-C5-C6 0°; C6-C7-C8-O9 180°; C7-C8-O10-H23 180°	1.00
4	C1-C2-C5-C6 1°; C6-C7-C8-O9 0°; C7-C8-O10-H23 0°	2.04
5	C1-C2-C5-C6 0°; C6-C7-C8-O9 -180°; C7-C8-O10-H23 0°	6.83